Calculated conformers (gas phase, atoms numbered as in the SMILES, hydrogens last, ±0.1 kcal/mol)

C=C/C=C(/C=O)[N+](=O)[O-]:

{"conformer": "1", "shape": "C1-C2-C3-C4 -178°; C3-C4-C5-O6 1°; C3-C4-N7-O8 -33°", "energy_above_the_lowest_kcal_per_mol": 0.00}
{"conformer": "2", "shape": "C1-C2-C3-C4 180°; C3-C4-C5-O6 180°; C3-C4-N7-O8 -89°", "energy_above_the_lowest_kcal_per_mol": 2.03}
{"conformer": "3", "shape": "C1-C2-C3-C4 -31°; C3-C4-C5-O6 179°; C3-C4-N7-O8 -87°", "energy_above_the_lowest_kcal_per_mol": 5.03}

C=C/C=C(\C=O)[N+](=O)[O-]:

{"conformer": "1", "shape": "C1-C2-C3-C4 179°; C3-C4-C5-O6 -5°; C3-C4-N7-O8 166°", "energy_above_the_lowest_kcal_per_mol": 0.00}
{"conformer": "2", "shape": "C1-C2-C3-C4 -180°; C3-C4-C5-O6 -167°; C3-C4-N7-O8 -135°", "energy_above_the_lowest_kcal_per_mol": 4.46}
{"conformer": "3", "shape": "C1-C2-C3-C4 -32°; C3-C4-C5-O6 32°; C3-C4-N7-O8 -168°", "energy_above_the_lowest_kcal_per_mol": 5.23}

NN[C@H](B(O)O)[P@](CS(N)(=O)=O)Sc1nnnn1C(N)=O:

{"conformer": "1", "shape": "H22-N1-N2-C3 -89°; N1-N2-C3-B4 -65°; N2-C3-B4-O5 168°; C3-B4-O5-H26 -1°; C3-B4-O6-H27 0°; hydrogen bond O5-H···O21 2.09 Å", "energy_above_the_lowest_kcal_per_mol": 0.00}
{"conformer": "2", "shape": "H22-N1-N2-C3 -175°; N1-N2-C3-B4 -164°; N2-C3-B4-O5 -21°; C3-B4-O5-H26 -8°; C3-B4-O6-H27 1°; hydrogen bond O6-H···O21 2.14 Å", "energy_above_the_lowest_kcal_per_mol": 0.95}
{"conformer": "3", "shape": "H22-N1-N2-C3 175°; N1-N2-C3-B4 -52°; N2-C3-B4-O5 19°; C3-B4-O5-H26 9°; C3-B4-O6-H27 178°", "energy_above_the_lowest_kcal_per_mol": 4.39}
{"conformer": "4", "shape": "H22-N1-N2-C3 -87°; N1-N2-C3-B4 86°; N2-C3-B4-O5 -41°; C3-B4-O5-H26 -176°; C3-B4-O6-H27 173°; hydrogen bond N2-H···O12 2.25 Å", "energy_above_the_lowest_kcal_per_mol": 4.63}
{"conformer": "5", "shape": "H22-N1-N2-C3 36°; N1-N2-C3-B4 -134°; N2-C3-B4-O5 -159°; C3-B4-O5-H26 -175°; C3-B4-O6-H27 180°; hydrogen bond N2-H···O6 2.24 Å; hydrogen bond N20-H···O11 2.06 Å", "energy_above_the_lowest_kcal_per_mol": 5.11}

COc1ccc(C(=O)/C=C/C(O)O)cc1:

{"conformer": "1", "shape": "C1-O2-C3-C4 -180°; C5-C6-C7-O8 7°; C6-C7-C9-C10 -169°; C9-C10-C11-O12 -123°; C10-C11-O12-H24 53°", "energy_above_the_lowest_kcal_per_mol": 0.00}
{"conformer": "2", "shape": "C1-O2-C3-C4 -1°; C5-C6-C7-O8 -10°; C6-C7-C9-C10 169°; C9-C10-C11-O12 -125°; C10-C11-O12-H24 53°", "energy_above_the_lowest_kcal_per_mol": 0.02}
{"conformer": "3", "shape": "C1-O2-C3-C4 180°; C5-C6-C7-O8 -8°; C6-C7-C9-C10 167°; C9-C10-C11-O12 140°; C10-C11-O12-H24 176°", "energy_above_the_lowest_kcal_per_mol": 0.60}
{"conformer": "4", "shape": "C1-O2-C3-C4 0°; C5-C6-C7-O8 8°; C6-C7-C9-C10 -169°; C9-C10-C11-O12 -139°; C10-C11-O12-H24 -176°", "energy_above_the_lowest_kcal_per_mol": 0.61}